Conformers (computed, isolated molecules, atoms numbered as in the SMILES, hydrogens last, ±0.4 kJ/mol):

**C=C[C@@H](N/C=C\NC(C)=O)C(C)=O**

| conformer | shape | ΔE (kJ/mol) |
| --- | --- | --- |
| 1 | C1-C2-C3-N4 0°; C2-C3-N4-C5 -171°; C3-N4-C5-C6 -166°; C5-C6-N7-C8 41°; C6-N7-C8-C9 178°; hydrogen bond N4-H···O10 1.89 Å | 0.0 |
| 2 | C1-C2-C3-N4 123°; C2-C3-N4-C5 -78°; C3-N4-C5-C6 -173°; C5-C6-N7-C8 172°; C6-N7-C8-C9 175° | 5.2 |
| 3 | C1-C2-C3-N4 -8°; C2-C3-N4-C5 -82°; C3-N4-C5-C6 179°; C5-C6-N7-C8 173°; C6-N7-C8-C9 177°; hydrogen bond N4-H···O13 2.11 Å | 5.6 |
| 4 | C1-C2-C3-N4 115°; C2-C3-N4-C5 39°; C3-N4-C5-C6 112°; C5-C6-N7-C8 171°; C6-N7-C8-C9 174°; hydrogen bond N7-H···O13 2.03 Å | 8.5 |
| 5 | C1-C2-C3-N4 -11°; C2-C3-N4-C5 -170°; C3-N4-C5-C6 -142°; C5-C6-N7-C8 179°; C6-N7-C8-C9 -177° | 9.0 |

**CC(C)(C)C/C=C/c1cccc(C(N)=O)c1**

| conformer | shape | ΔE (kJ/mol) |
| --- | --- | --- |
| 1 | C1-C2-C5-C6 180°; C2-C5-C6-C7 115°; C6-C7-C8-C9 -174°; C11-C12-C13-N14 20°; C12-C13-N14-H33 22° | 0.0 |
| 2 | C1-C2-C5-C6 61°; C2-C5-C6-C7 -115°; C6-C7-C8-C9 168°; C11-C12-C13-N14 18°; C12-C13-N14-H33 21° | 0.1 |
| 3 | C1-C2-C5-C6 177°; C2-C5-C6-C7 107°; C6-C7-C8-C9 164°; C11-C12-C13-N14 19°; C12-C13-N14-H33 22° | 0.3 |
| 4 | C1-C2-C5-C6 61°; C2-C5-C6-C7 -114°; C6-C7-C8-C9 -10°; C11-C12-C13-N14 19°; C12-C13-N14-H33 22° | 0.6 |
| 5 | C1-C2-C5-C6 179°; C2-C5-C6-C7 112°; C6-C7-C8-C9 -12°; C11-C12-C13-N14 160°; C12-C13-N14-H33 -171° | 1.0 |